## Bond dissociation enthalpies (calculated, gas phase, 298.15 K, from a machine-learned potential, ±0.5 kcal/mol)

### CCC(C)CBr

bond: radicals formed | bond dissociation enthalpy (kcal/mol)
C-H: [CH2]C(CC)CBr + hydrogen atom, [H] | 101.8
C-H: [CH2]CC(C)CBr + hydrogen atom, [H] | 101.3
C-H: C[CH]C(C)CBr + hydrogen atom, [H] | 99.0
C-H: CCC(C)[CH]Br + hydrogen atom, [H] | 98.8
C-H: CC[C](C)CBr + hydrogen atom, [H] | 92.6
C-C: methyl radical, [CH3] + [CH2]C(C)CBr | 89.7
C-C: C[CH]CC + [CH2]Br | 88.8
C-C: CC[CH]CBr + methyl radical, [CH3] | 85.7
C-C: ethyl radical, [CH2]C + C[CH]CBr | 84.3
C-Br: [CH2]C(C)CC + bromine atom, [Br] | 72.1

### C=COC(C=CC(N)=O)CO

C-H: [CH]=COC(C=CC(N)=O)CO + hydrogen atom, [H] | 115.2
N-H: C=COC(C=CC([NH])=O)CO + hydrogen atom, [H] | 111.5
C-H: C=COC(C=[C]C(N)=O)CO + hydrogen atom, [H] | 110.8
C-H: C=COC([C]=CC(N)=O)CO + hydrogen atom, [H] | 109.7
C-H: C=[C]OC(C=CC(N)=O)CO + hydrogen atom, [H] | 109.4
O-H: C=COC(C=CC(N)=O)C[O] + hydrogen atom, [H] | 107.0
C-O: vinyl radical, [CH]=C + NC(=O)C=CC([O])CO | 100.2
C-C: [CH]=CC(CO)OC=C + N[C]=O | 100.1
C-C: C=CO[CH]CO + [CH]=CC(N)=O | 99.7
C-N: C=COC(C=C[C]=O)CO + amino radical, [NH2] | 98.4
C-O: [CH2]C(C=CC(N)=O)OC=C + hydroxyl radical, [OH] | 96.5
C-H: C=COC([CH]O)C=CC(N)=O + hydrogen atom, [H] | 93.2
C-H: C=CO[C](C=CC(N)=O)CO + hydrogen atom, [H] | 81.1
C-C: C=CO[CH]C=CC(N)=O + [CH2]O | 68.7
C-O: C=C[O] + NC(=O)C=C[CH]CO | 52.3

### N#Cc1ccc2cccc(O)c2c1

C-C: [C]#N + Oc1cccc2cc[c]cc12 | 134.2
C-H: N#Cc1[c]cc2cccc(O)c2c1 + hydrogen atom, [H] | 114.6
C-H: N#Cc1ccc2[c]ccc(O)c2c1 + hydrogen atom, [H] | 114.3
C-H: N#Cc1[c]c2c(O)cccc2cc1 + hydrogen atom, [H] | 114.2
C-H: N#Cc1ccc2cc[c]c(O)c2c1 + hydrogen atom, [H] | 113.9
C-H: N#Cc1c[c]c2cccc(O)c2c1 + hydrogen atom, [H] | 113.7
C-H: N#Cc1ccc2c[c]cc(O)c2c1 + hydrogen atom, [H] | 113.0
C-O: N#Cc1ccc2ccc[c]c2c1 + hydroxyl radical, [OH] | 112.5
O-H: N#Cc1ccc2cccc([O])c2c1 + hydrogen atom, [H] | 82.9

### C=CC=CCC(C)=O

C-C: vinyl radical, [CH]=C + [CH]=CCC(C)=O | 116.0
C-H: [CH]=CC=CCC(C)=O + hydrogen atom, [H] | 111.8
C-H: C=CC=[C]CC(C)=O + hydrogen atom, [H] | 109.2
C-H: C=C[C]=CCC(C)=O + hydrogen atom, [H] | 102.3
C-H: C=[C]C=CCC(C)=O + hydrogen atom, [H] | 100.5
C-H: [CH2]C(=O)CC=CC=C + hydrogen atom, [H] | 96.1
C-C: [CH]=CC=C + [CH2]C(C)=O | 95.7
C-C: C=CC=CC[C]=O + methyl radical, [CH3] | 84.3
C-H: C=CC=C[CH]C(C)=O + hydrogen atom, [H] | 75.8
C-C: [CH2]C=CC=C + acetyl radical, C[C]=O | 63.1

### OCC1CSCC1O

O-H: [O]C1CSCC1CO + hydrogen atom, [H] | 107.3
O-H: [O]CC1CSCC1O + hydrogen atom, [H] | 106.8
C-H: OC[C]1CSCC1O + hydrogen atom, [H] | 97.4
C-O: OCC1[CH]CSC1 + hydroxyl radical, [OH] | 96.7
C-H: O[CH]C1CSCC1O + hydrogen atom, [H] | 96.6
C-O: hydroxyl radical, [OH] + [CH2]C1CSCC1O | 95.7
C-H: OCC1CSC[C]1O + hydrogen atom, [H] | 94.4
C-H: OCC1[CH]SCC1O + hydrogen atom, [H] | 91.9
C-H: OCC1CS[CH]C1O + hydrogen atom, [H] | 90.8
C-C: [CH2]O + OC1[CH]CSC1 | 86.8

### COc1ccc2ccc(S(C)(=O)=O)cc2n1

C-H: COc1ccc2ccc(S(C)(=O)=O)[c]c2n1 + hydrogen atom, [H] | 116.4
C-H: COc1ccc2c[c]c(S(C)(=O)=O)cc2n1 + hydrogen atom, [H] | 114.9
C-H: COc1[c]cc2ccc(S(C)(=O)=O)cc2n1 + hydrogen atom, [H] | 114.7
C-H: COc1c[c]c2ccc(S(C)(=O)=O)cc2n1 + hydrogen atom, [H] | 113.2
C-H: COc1ccc2[c]cc(S(C)(=O)=O)cc2n1 + hydrogen atom, [H] | 113.1
C-O: methoxy radical, C[O] + CS(=O)(=O)c1ccc2cc[c]nc2c1 | 106.0
C-H: [CH2]S(=O)(=O)c1ccc2ccc(OC)nc2c1 + hydrogen atom, [H] | 104.3
C-H: [CH2]Oc1ccc2ccc(S(C)(=O)=O)cc2n1 + hydrogen atom, [H] | 98.8
C-S: COc1ccc2cc[c]cc2n1 + C[S](=O)=O | 82.8
C-O: methyl radical, [CH3] + CS(=O)(=O)c1ccc2ccc([O])nc2c1 | 76.5
C-S: COc1ccc2ccc([S](=O)=O)cc2n1 + methyl radical, [CH3] | 71.7

### C=CCC(C)C#N

C-C: C=CC[CH]C + [C]#N | 119.8
C-H: [CH]=CCC(C)C#N + hydrogen atom, [H] | 111.2
C-H: C=[C]CC(C)C#N + hydrogen atom, [H] | 108.3
C-H: [CH2]C(C#N)CC=C + hydrogen atom, [H] | 103.1
C-C: vinyl radical, [CH]=C + [CH2]C(C)C#N | 101.9
C-H: C=CC[C](C)C#N + hydrogen atom, [H] | 90.3
C-H: C=C[CH]C(C)C#N + hydrogen atom, [H] | 87.0
C-C: C=CC[CH]C#N + methyl radical, [CH3] | 82.7
C-C: allyl radical, [CH2]C=C + C[CH]C#N | 66.8

### OCPCCl

O-H: [O]CPCCl + hydrogen atom, [H] | 98.9
C-H: OCP[CH]Cl + hydrogen atom, [H] | 94.7
C-H: O[CH]PCCl + hydrogen atom, [H] | 89.1
C-O: hydroxyl radical, [OH] + [CH2]PCCl | 88.4
P-H: OC[P]CCl + hydrogen atom, [H] | 81.7
C-Cl: [CH2]PCO + chlorine atom, [Cl] | 78.1
C-P: OC[PH] + [CH2]Cl | 70.9
C-P: [CH2]O + [PH]CCl | 68.6